Deprotonation enthalpies, calculated (isolated molecules, 298.15 K, machine-learned potential, ±0.6 kcal/mol):

CC(=O)CNC(C(=O)O)S(C)(=O)=O

| ion formed | atom | deprotonation enthalpy (kcal/mol) |
| --- | --- | --- |
| CC(=O)CNC(C(=O)[O-])S(C)(=O)=O | O | 325.1 |
| CC(=O)CN[C-](C(=O)O)S(C)(=O)=O | C | 336.8 |
| CC(=O)[CH-]NC(C(=O)O)S(C)(=O)=O | C | 340.6 |
| [CH2-]S(=O)(=O)C(NCC(C)=O)C(=O)O | C | 348.5 |

CC(=O)CNC(CCO)C(=O)O

| ion formed | atom | deprotonation enthalpy (kcal/mol) |
| --- | --- | --- |
| CC(=O)CNC(CCO)C(=O)[O-] | O | 330.1 |
| CC(=O)[CH-]NC(CCO)C(=O)O | C | 341.6 |
| [CH2-]C(=O)CNC(CCO)C(=O)O | C | 346.4 |
| CC(=O)CN[C-](CCO)C(=O)O | C | 354.7 |

CC(=O)CNC(OC(C)=O)C(=O)O

| ion formed | atom | deprotonation enthalpy (kcal/mol) |
| --- | --- | --- |
| CC(=O)CNC(OC(C)=O)C(=O)[O-] | O | 332.6 |
| CC(=O)[CH-]NC(OC(C)=O)C(=O)O | C | 347.6 |
| [CH2-]C(=O)CNC(OC(C)=O)C(=O)O | C | 352.6 |
| CC(=O)CN[C-](OC(C)=O)C(=O)O | C | 362.6 |

CC(=O)NC(NCN)C(=O)O

| ion formed | atom | deprotonation enthalpy (kcal/mol) |
| --- | --- | --- |
| CC(=O)NC(NCN)C(=O)[O-] | O | 332.3 |
| CC(=O)[N-]C(NCN)C(=O)O | N | 342.4 |
| CC(=O)N[C-](NCN)C(=O)O | C | 360.9 |
| [CH2-]C(=O)NC(NCN)C(=O)O | C | 363.4 |